## Calculated bonds broken and formed (gas phase, 298.15 K, bond dissociation enthalpies in kJ/mol, ±1.8 kJ/mol)

COC(=O)COCc1ccc(C#N)cc1 + hydrogen chloride (Cl) → COC(=O)C(Cl)OCc1ccc(C#N)cc1 + hydrogen ([H][H])
Broken: C-H in COC(=O)COCc1ccc(C#N)cc1 368.6, Cl-H in hydrogen chloride (Cl) 431.1
Formed: C-Cl in COC(=O)C(Cl)OCc1ccc(C#N)cc1 297.2, H-H in hydrogen ([H][H]) 435.4
ΔH = 799.7 - 732.6 = 67.1 kJ/mol

COCC(=O)O + chlorine (ClCl) → O=C(O)COCCl + hydrogen chloride (Cl)
Broken: C-H in COCC(=O)O 407.3, Cl-Cl in chlorine (ClCl) 242.0
Formed: C-Cl in O=C(O)COCCl 353.4, H-Cl in hydrogen chloride (Cl) 431.1
ΔH = 649.3 - 784.5 = -135.2 kJ/mol

COCC(C)C + hydrogen fluoride (F) → COCF + propane (CCC)
Broken: C-C in COCC(C)C 356.9, F-H in hydrogen fluoride (F) 570.3
Formed: C-F in COCF 485.1, C-H in propane (CCC) 411.8
ΔH = 927.2 - 896.9 = 30.3 kJ/mol

COCC=O + hydrogen ([H][H]) → dimethyl ether (COC) + formaldehyde (C=O)
Broken: C-C in COCC=O 327.5, H-H in hydrogen ([H][H]) 435.4
Formed: C-H in dimethyl ether (COC) 402.0, C-H in formaldehyde (C=O) 368.5
ΔH = 762.9 - 770.5 = -7.6 kJ/mol

COCCN + bromine (BrBr) → COCBr + NCBr
Broken: C-C in COCCN 335.8, Br-Br in bromine (BrBr) 192.5
Formed: C-Br in COCBr 290.0, C-Br in NCBr 285.1
ΔH = 528.3 - 575.1 = -46.8 kJ/mol